**Isomers of C13H21NO6S4, computed (isolated molecules, 298.15 K, from a machine-learned potential, ±1.4 kJ/mol)**

isomer: enthalpy above the lowest of these (kJ/mol)
- CC(=O)S[C@@H]1C[C@@H](S(=O)(=O)[C@@H]2CSCO2)[C@@]2(S(C)(=O)=O)NCC[C@H]12: 42.2
- CC(=O)S[C@@H]1C[C@@H](S(=O)(=O)[C@@H]2CSCO2)[C@]2(S(C)(=O)=O)NCC[C@H]12: 0.0
- CC(=O)S[C@@H]1C[C@@H](S(=O)(=O)[C@H]2CSCO2)[C@@]2(S(C)(=O)=O)NCC[C@H]12: 47.0
- CC(=O)S[C@@H]1C[C@@H](S(=O)(=O)[C@H]2CSCO2)[C@]2(S(C)(=O)=O)NCC[C@@H]12: 42.5